**Calculated isomers (gas phase, 298.15 K)**

**C7H12O3 (±0.02 eV)**

isomer: relative enthalpy (eV)
- O=C(O)[C@@H]1CCCOCC1: 0.000
- COC(=O)CC(C)(C)C=O: 0.062
- C[C@@H](O)C(=O)OCC1CC1: 0.777
- COC/C(O)=C/CC(C)=O: 1.135
- C=CCCCCC(=O)OO: 2.780

**C12H16O (±0.02 eV)**

- CC(C)C/C=C/c1cccc(O)c1: 0.000
- CCc1cccc(/C=C/CCO)c1: 0.195
- CCC/C=C/c1cccc(OC)c1: 0.541

**C6H12ClNOSi (±0.009 eV)**

- C[Si](C)(C)CC(=O)/N=C\Cl: 0.000
- C[Si](C)(C)CC(=O)/N=C/Cl: 0.039

**C13H16O (±0.01 eV)**

- C=C(C)[C@@H](O)/C=C/Cc1ccccc1: 0.000
- C=C(C)[C@@H](O)/C=C\Cc1ccccc1: 0.059

**C15H19NO (±0.012 eV)**

- COc1ccc([C@H]2C=C[C@@H](N(C)C)C=C2)cc1: 0.000
- COc1ccc([C@H]2C=C[C@H](N(C)C)C=C2)cc1: 0.005

**C7H12O2 (±0.008 eV)**

- COC(=O)/C=C/C(C)C: 0.000
- COC(=O)/C=C\C(C)C: 0.081